# Proton affinities of CC(=O)Nc1cc(OC(C)=O)no1 (computed, gas phase, 298.15 K, from a machine-learned potential, ±0.02 eV)

{"ion_formed": "CC(=O)Nc1cc(OC(C)=O)[nH+]o1", "atom": "N", "proton_affinity_ev": 9.475}
{"ion_formed": "CC(=O)Nc1cc(OC(C)=[OH+])no1", "atom": "O", "proton_affinity_ev": 8.923}
{"ion_formed": "CC(=O)Oc1cc(NC(C)=[OH+])on1", "atom": "O", "proton_affinity_ev": 8.887}